Calculated conformers (isolated molecules, atoms numbered as in the SMILES, hydrogens last, ±0.4 kJ/mol):

COC(=O)c1c(N(C)C)cnn1C(N)=O

| conformer | shape | relative energy (kJ/mol) |
| --- | --- | --- |
| 1 | C1-O2-C3-O4 -9°; O2-C3-C5-C6 116°; C5-C6-N7-C8 66°; N11-N12-C13-N14 -16°; N12-C13-N14-H26 11° | 0.0 |
| 2 | C1-O2-C3-O4 12°; O2-C3-C5-C6 -114°; C5-C6-N7-C8 154°; N11-N12-C13-N14 15°; N12-C13-N14-H26 -169° | 1.4 |
| 3 | C1-O2-C3-O4 -10°; O2-C3-C5-C6 103°; C5-C6-N7-C8 4°; N11-N12-C13-N14 -7°; N12-C13-N14-H26 172° | 1.7 |
| 4 | C1-O2-C3-O4 173°; O2-C3-C5-C6 -93°; C5-C6-N7-C8 -154°; N11-N12-C13-N14 -9°; N12-C13-N14-H26 5° | 23.2 |
| 5 | C1-O2-C3-O4 -3°; O2-C3-C5-C6 -32°; C5-C6-N7-C8 -157°; N11-N12-C13-N14 -174°; N12-C13-N14-H26 175°; hydrogen bond N14-H···O4 1.76 Å | 26.0 |

C#CCc1cccc(CC2CC2)c1

| conformer | shape | relative energy (kJ/mol) |
| --- | --- | --- |
| 1 | C2-C3-C4-C5 -43°; C7-C8-C9-C10 89°; C8-C9-C10-C11 -155° | 0.0 |
| 2 | C2-C3-C4-C5 -45°; C7-C8-C9-C10 78°; C8-C9-C10-C11 152° | 0.2 |
| 3 | C2-C3-C4-C5 -102°; C7-C8-C9-C10 -91°; C8-C9-C10-C11 -86° | 0.8 |
| 4 | C2-C3-C4-C5 -74°; C7-C8-C9-C10 96°; C8-C9-C10-C11 -82° | 0.9 |
| 5 | C2-C3-C4-C5 -80°; C7-C8-C9-C10 -88°; C8-C9-C10-C11 -86° | 0.9 |

O=C(O)[C@H](O)C(=O)Cc1ccc(F)cc1

| conformer | shape | relative energy (kJ/mol) |
| --- | --- | --- |
| 1 | O1-C2-O3-H16 178°; O1-C2-C4-O5 -175°; C2-C4-O5-H18 -122°; C2-C4-C6-O7 120°; C4-C6-C8-C9 -63°; hydrogen bond O3-H···O5 1.89 Å; hydrogen bond O5-H···O7 1.93 Å | 0.0 |
| 2 | O1-C2-O3-H16 171°; O1-C2-C4-O5 -7°; C2-C4-O5-H18 5°; C2-C4-C6-O7 -58°; C4-C6-C8-C9 -78°; hydrogen bond O3-H···O7 1.88 Å; hydrogen bond O5-H···O1 2.00 Å | 8.2 |